Calculated acidities of C#CCC=S (gas phase, 298.15 K, ±1.7 kJ/mol)

ion formed: atom, deprotonation enthalpy (kJ/mol)
- [C-]#CCC=S: C, 1552.3